## Computed conformers of FC(F)(F)[C@H]1C[C@@H]1c1ccco1 (isolated molecules, atoms numbered as in the SMILES, hydrogens last, machine-learned potential, ±0.1 kcal/mol)

conformer: shape | ΔE (kcal/mol)
- 1: F1-C2-C5-C6 87°; C6-C7-C8-C9 20° | 0.00
- 2: F1-C2-C5-C6 88°; C6-C7-C8-C9 -150° | 0.96